## Deprotonation enthalpies of COc1nc(C=NO)nc(S(N)(=O)=O)c1COC1CCCC1 (computed, isolated molecules, 298.15 K, ±0.7 kcal/mol)

ion formed	atom	deprotonation enthalpy (kcal/mol)
COc1nc(C=N[O-])nc(S(N)(=O)=O)c1COC1CCCC1	O	334.2
COc1nc(C=NO)nc(S([NH-])(=O)=O)c1COC1CCCC1	N	334.6